Enthalpies of isomers, calculated (isolated molecules, 298.15 K)

C5H10N2O2 (±0.19 kcal/mol):

| isomer | enthalpy above the lowest of these (kcal/mol) |
| --- | --- |
| NC(=O)[C@@H]1C[C@H](N)CO1 | 0.0 |
| NC(=O)[C@@H]1C[C@@H](N)CO1 | 0.7 |

C6H9NO2 (±0.19 kcal/mol):

| isomer | enthalpy above the lowest of these (kcal/mol) |
| --- | --- |
| NC(=O)/C(=C\O)C1CC1 | 0.0 |
| NC(=O)/C(=C/O)C1CC1 | 7.4 |

C15H23FN4O2S2 (±0.3 kcal/mol):

| isomer | enthalpy above the lowest of these (kcal/mol) |
| --- | --- |
| C=C(C(C)C)[C@@]1(F)C[C@H](NN)C[C@]1(SC)S(=O)(=O)c1ncccn1 | 0.0 |
| C=C(C(C)C)[C@@]1(F)C[C@@H](NN)C[C@@]1(SC)S(=O)(=O)c1ncccn1 | 0.5 |
| C=C(C(C)C)[C@@]1(F)C[C@@H](NN)C[C@]1(SC)S(=O)(=O)c1ncccn1 | 1.6 |
| C=C(C(C)C)[C@@]1(F)C[C@H](NN)C[C@@]1(SC)S(=O)(=O)c1ncccn1 | 1.7 |

C7H9FSi (±0.4 kcal/mol):

| isomer | enthalpy above the lowest of these (kcal/mol) |
| --- | --- |
| F[SiH2]Cc1ccccc1 | 0.0 |
| C[SiH2]c1ccc(F)cc1 | 41.7 |
| Fc1ccc(C[SiH3])cc1 | 49.6 |
| FC[SiH2]c1ccccc1 | 53.1 |
| FCc1cccc([SiH3])c1 | 54.1 |
| F[C@@H]([SiH3])c1ccccc1 | 56.8 |

C7H12NO2P (±0.5 kcal/mol):

| isomer | enthalpy above the lowest of these (kcal/mol) |
| --- | --- |
| CP(C)C[C@@H](C#N)CC(=O)O | 0.0 |
| CP(C)C[C@@H](CC#N)C(=O)O | 0.9 |
| CP(C)COC(=O)CCC#N | 9.8 |
| CC(=O)O[C@@H](C#N)CP(C)C | 10.1 |
| C#CC[C@@H](NP(C)C)C(=O)O | 32.1 |

C5HF3N4O (±0.6 kcal/mol):

| isomer | enthalpy above the lowest of these (kcal/mol) |
| --- | --- |
| FC(F)(F)c1nnc2ncoc2n1 | 0.0 |
| FC(F)(F)c1ncc2onnc2n1 | 11.0 |

C8H16BClO3S (±0.2 kcal/mol):

| isomer | enthalpy above the lowest of these (kcal/mol) |
| --- | --- |
| CC(C)O[C@@H]1CSC[C@](Cl)(B(O)O)C1 | 0.0 |
| CC(C)O[C@@H]1CSC[C@@](Cl)(B(O)O)C1 | 3.4 |

C8H15NO3S (±0.2 kcal/mol):

| isomer | enthalpy above the lowest of these (kcal/mol) |
| --- | --- |
| CC(C)(C)[C@@H]1C(=O)N[C@H]1S(C)(=O)=O | 0.0 |
| CC(C)(C)[C@@H]1C(=O)N[C@@H]1S(C)(=O)=O | 7.6 |